**Conformers (calculated, gas phase, atoms numbered as in the SMILES, hydrogens last, from a machine-learned potential, ±0.4 kJ/mol)**

CC(=O)C/N=C\C=C\c1ccc(C#N)cc1:

conformer	shape	relative energy (kJ/mol)
1	C1-C2-C4-N5 -68°; C2-C4-N5-C6 -79°; N5-C6-C7-C8 180°; C7-C8-C9-C10 12°	0.00
2	C1-C2-C4-N5 18°; C2-C4-N5-C6 173°; N5-C6-C7-C8 180°; C7-C8-C9-C10 -5°	2.87

CC(=O)C/N=C/C=C/c1ccc(Cl)cc1:

conformer	shape	relative energy (kJ/mol)
1	C1-C2-C4-N5 -31°; C2-C4-N5-C6 -127°; N5-C6-C7-C8 -180°; C7-C8-C9-C10 3°	0.00
2	C1-C2-C4-N5 -155°; C2-C4-N5-C6 -80°; N5-C6-C7-C8 -180°; C7-C8-C9-C10 175°	5.29

CC(=O)C/N=C/C=C\c1ccc(Cl)cc1:

conformer	shape	relative energy (kJ/mol)
1	C1-C2-C4-N5 156°; C2-C4-N5-C6 71°; N5-C6-C7-C8 166°; C7-C8-C9-C10 145°	0.00
2	C1-C2-C4-N5 -33°; C2-C4-N5-C6 -124°; N5-C6-C7-C8 -173°; C7-C8-C9-C10 -142°	1.05

CC(=O)C/N=C\C=C/c1ccc(Cl)cc1:

conformer	shape	relative energy (kJ/mol)
1	C1-C2-C4-N5 22°; C2-C4-N5-C6 161°; N5-C6-C7-C8 -165°; C7-C8-C9-C10 36°	0.00
2	C1-C2-C4-N5 -65°; C2-C4-N5-C6 -89°; N5-C6-C7-C8 -167°; C7-C8-C9-C10 -145°	0.16
3	C1-C2-C4-N5 -66°; C2-C4-N5-C6 -79°; N5-C6-C7-C8 172°; C7-C8-C9-C10 -41°	3.08

CC(=O)C/N=C\C=C\c1ccc(Cl)cc1:

conformer	shape	relative energy (kJ/mol)
1	C1-C2-C4-N5 -66°; C2-C4-N5-C6 -79°; N5-C6-C7-C8 180°; C7-C8-C9-C10 10°	0.00
2	C1-C2-C4-N5 -13°; C2-C4-N5-C6 179°; N5-C6-C7-C8 -177°; C7-C8-C9-C10 4°	1.80

CC(=O)C/N=C/C=C/c1ccc([N+](=O)[O-])cc1:

conformer	shape	relative energy (kJ/mol)
1	C1-C2-C4-N5 -32°; C2-C4-N5-C6 -125°; N5-C6-C7-C8 -180°; C7-C8-C9-C10 -178°; C11-C12-N13-O14 1°	0.00
2	C1-C2-C4-N5 -154°; C2-C4-N5-C6 -77°; N5-C6-C7-C8 -179°; C7-C8-C9-C10 -175°; C11-C12-N13-O14 1°	3.91